Calculated positions (nm) and forces (kJ/mol/nm, ±9), one bond to hydrogen stretched or pressed. Atoms in the order of the SMILES, hydrogens last

molecule               bond    relaxed length (nm)  length (nm)  force on H, away from its neighbour (kJ/mol/nm)  energy above the relaxed shape (kJ/mol)
CCC[C@H](C)OC(=O)CC#N  C2–H15  0.1091               0.1309       -3704                                            49.4
C=C[C@H](Cl)CCC        C6–H14  0.1093               0.1421       -4144                                            92.4

# CCC[C@H](C)OC(=O)CC#N

{"atoms": ["C", "C", "C", "C", "C", "O", "C", "O", "C", "C", "N", "H", "H", "H", "H", "H", "H", "H", "H", "H", "H", "H", "H", "H"],
 "positions": [[-0.0277, 0.2507, 0.0563], [0.0556, 0.1889, -0.0552], [0.151, 0.08, -0.0071], [0.0831, -0.0365, 0.0617], [0.1789, -0.1467, 0.1012], [-0.0133, -0.0886, -0.034], [-0.1196, -0.1506, 0.0161], [-0.1404, -0.1729, 0.1323], [-0.2139, -0.1934, -0.0954], [-0.2412, -0.0848, -0.1891], [-0.2635, 0.0022, -0.2618], [-0.0971, 0.1786, 0.0995], [0.0358, 0.2881, 0.1368], [-0.0869, 0.334, 0.0189], [0.1266, 0.2824, -0.113], [-0.0102, 0.1481, -0.1319], [0.2088, 0.0416, -0.0913], [0.2225, 0.1223, 0.0641], [0.0268, -0.0034, 0.1488], [0.1259, -0.2292, 0.1481], [0.2326, -0.1833, 0.0137], [0.2517, -0.1079, 0.1723], [-0.3063, -0.2284, -0.0506], [-0.1678, -0.2759, -0.1498]],
 "forces": [[143.0, 160.0, -107.0], [1722.0, 2265.0, -1291.0], [126.0, 181.0, -82.0], [-55.0, 6.0, 31.0], [40.0, 12.0, -35.0], [-8.0, 2.0, 14.0], [-10.0, -16.0, -23.0], [4.0, 9.0, -1.0], [24.0, -7.0, -5.0], [-5.0, 16.0, -15.0], [6.0, -12.0, 8.0], [-3.0, -56.0, -22.0], [-6.0, -1.0, -1.0], [5.0, -18.0, 7.0], [-2018.0, -2657.0, 1610.0], [93.0, 138.0, -112.0], [3.0, -3.0, 0.0], [-10.0, -17.0, -9.0], [0.0, -7.0, -5.0], [-18.0, -6.0, 3.0], [-17.0, 3.0, 10.0], [4.0, 4.0, 6.0], [-10.0, -4.0, 8.0], [-7.0, 9.0, 12.0]]}

# C=C[C@H](Cl)CCC

{"atoms": ["C", "C", "C", "Cl", "C", "C", "C", "H", "H", "H", "H", "H", "H", "H", "H", "H", "H", "H"],
 "positions": [[-0.0831, 0.195, -0.2448], [-0.124, 0.1083, -0.1525], [-0.0412, -0.0065, -0.1057], [-0.1297, -0.1594, -0.1445], [-0.0115, -0.0008, 0.0431], [0.0809, -0.1109, 0.0927], [0.1123, -0.0963, 0.2409], [-0.1445, 0.2786, -0.2744], [0.0133, 0.1841, -0.293], [-0.221, 0.1192, -0.1053], [0.0513, -0.012, -0.1629], [0.0341, 0.0968, 0.0625], [-0.106, -0.0031, 0.0981], [0.2014, -0.1075, 0.0175], [0.035, -0.2079, 0.0737], [0.1606, -0.0007, 0.2615], [0.1786, -0.1754, 0.2752], [0.0211, -0.1009, 0.3004]],
 "forces": [[38.0, -24.0, 8.0], [-18.0, -8.0, 28.0], [-11.0, 28.0, -51.0], [5.0, -6.0, 12.0], [344.0, 23.0, -177.0], [2740.0, 197.0, -1625.0], [297.0, 56.0, -196.0], [-15.0, 18.0, -8.0], [-16.0, 0.0, 2.0], [-2.0, 8.0, -7.0], [-1.0, -7.0, 33.0], [-13.0, -19.0, -1.0], [10.0, -75.0, 38.0], [-3531.0, -127.0, 2165.0], [263.0, -18.0, -181.0], [-18.0, -21.0, 5.0], [-3.0, -9.0, 6.0], [-68.0, -16.0, -52.0]]}